**Enthalpies of homolysis of CC(C)CNc1cccc(Cc2ccccc2)c1, calculated (isolated molecules, 298.15 K, ±0.03 eV)**

bond	radicals formed	enthalpy of homolysis (eV)
C-N	[CH2]C(C)C + [NH]c1cccc(Cc2ccccc2)c1	3.230
C-C	isopropyl radical, C[CH]C + [CH2]Nc1cccc(Cc2ccccc2)c1	3.489
C-H	CC(C)CNc1cccc([CH]c2ccccc2)c1 + hydrogen atom, [H]	3.654
N-H	CC(C)C[N]c1cccc(Cc2ccccc2)c1 + hydrogen atom, [H]	3.848
C-C	methyl radical, [CH3] + C[CH]CNc1cccc(Cc2ccccc2)c1	3.857
C-C	CC(C)CNc1c[c]ccc1 + benzyl radical, [CH2]c1ccccc1	3.969
C-C	[CH2]c1cccc(NCC(C)C)c1 + phenyl radical, [c]1ccccc1	3.997
C-H	CC(C)[CH]Nc1cccc(Cc2ccccc2)c1 + hydrogen atom, [H]	4.003
C-H	C[C](C)CNc1cccc(Cc2ccccc2)c1 + hydrogen atom, [H]	4.190
C-N	CC(C)C[NH] + [c]1cccc(Cc2ccccc2)c1	4.396
C-H	[CH2]C(C)CNc1cccc(Cc2ccccc2)c1 + hydrogen atom, [H]	4.409
C-H	CC(C)CNc1[c]c(Cc2ccccc2)ccc1 + hydrogen atom, [H]	4.858
C-H	CC(C)CNc1c[c]cc(Cc2ccccc2)c1 + hydrogen atom, [H]	4.863
C-H	CC(C)CNc1cccc(Cc2c[c]ccc2)c1 + hydrogen atom, [H]	4.876
C-H	CC(C)CNc1cccc(Cc2[c]cccc2)c1 + hydrogen atom, [H]	4.883
C-H	CC(C)CNc1cccc(Cc2cc[c]cc2)c1 + hydrogen atom, [H]	4.893
C-H	CC(C)CNc1[c]ccc(Cc2ccccc2)c1 + hydrogen atom, [H]	4.911
C-H	CC(C)CNc1cc[c]c(Cc2ccccc2)c1 + hydrogen atom, [H]	4.928